## Proton affinities, calculated (isolated molecules, 298.15 K, ±0.03 eV)

### CC(=O)C(OC(F)(F)F)c1ccccc1

| ion formed | atom | proton affinity (eV) |
| --- | --- | --- |
| CC(=[OH+])C(OC(F)(F)F)c1ccccc1 | O | 8.520 |

### CC(=O)C(c1ccccc1)C(C)(C)C

| ion formed | atom | proton affinity (eV) |
| --- | --- | --- |
| CC(=[OH+])C(c1ccccc1)C(C)(C)C | O | 8.858 |

### CC(=O)C(c1ccccc1)c1ccc(C)cc1

| ion formed | atom | proton affinity (eV) |
| --- | --- | --- |
| CC(=[OH+])C(c1ccccc1)c1ccc(C)cc1 | O | 9.109 |

### CC(=O)CC(Br)c1ccccc1

| ion formed | atom | proton affinity (eV) |
| --- | --- | --- |
| CC(=[OH+])CC(Br)c1ccccc1 | O | 8.760 |

### CC(=O)CC(c1ccccc1)[N+](=O)[O-]

| ion formed | atom | proton affinity (eV) |
| --- | --- | --- |
| CC(=[OH+])CC(c1ccccc1)[N+](=O)[O-] | O | 8.773 |

### CC(=O)NC(c1ccccc1)N(C)C

| ion formed | atom | proton affinity (eV) |
| --- | --- | --- |
| CC(=O)NC(c1ccccc1)[NH+](C)C | N | 10.316 |
| CC(=[OH+])NC(c1ccccc1)N(C)C | O | 9.449 |

### CC(=O)NC(c1ccccc1)S(C)(=O)=O

| ion formed | atom | proton affinity (eV) |
| --- | --- | --- |
| CC(=[OH+])NC(c1ccccc1)S(C)(=O)=O | O | 9.441 |

### CC(=O)NC(c1ccccc1)[N+](=O)[O-]

| ion formed | atom | proton affinity (eV) |
| --- | --- | --- |
| CC(=[OH+])NC(c1ccccc1)[N+](=O)[O-] | O | 8.931 |

### CC(=O)NCc1ccccc1

| ion formed | atom | proton affinity (eV) |
| --- | --- | --- |
| CC(=[OH+])NCc1ccccc1 | O | 9.436 |

### CC(=O)OC(C)c1ccccc1

| ion formed | atom | proton affinity (eV) |
| --- | --- | --- |
| CC(=[OH+])OC(C)c1ccccc1 | O | 8.915 |
| CC(=O)[OH+]C(C)c1ccccc1 | O | 8.134 |

### CC(=O)OC(c1ccccc1)N(C)C

| ion formed | atom | proton affinity (eV) |
| --- | --- | --- |
| CC(=O)OC(c1ccccc1)[NH+](C)C | N | 10.001 |